Vibrations (computed, isolated molecules, harmonic)

**C=C[C@@H]1CCC[C@H](N(C)C)N1, C9H18N2**

Frequencies (harmonic, cm-1): 69, 74, 122, 134, 193, 251, 261, 273, 282, 306, 338, 367, 418, 430, 462, 540, 555, 586, 692, 818, 850, 861, 888, 922, 940, 946, 980, 1000, 1021, 1066, 1072, 1080, 1118, 1126, 1142, 1157, 1176, 1191, 1199, 1242, 1252, 1293, 1309, 1320, 1324, 1342, 1360, 1367, 1382, 1405, 1413, 1438, 1457, 1469, 1476, 1484, 1488, 1492, 1501, 1509, 1513, 1527, 1694, 2918, 2922, 2952, 2960, 3020, 3033, 3042, 3070, 3077, 3079, 3090, 3095, 3117, 3140, 3142, 3154, 3235, 3508
Zero-point energy: 166.6 kcal/mol
Entropy at 298.15 K (vibrations below 60 cm^-1 counted as 60): 438.5 J/(mol K)
Rotational constants (GHz): 1.869, 0.667, 0.563

**C=C[C@@H]1CCC[C@H](OC(C)=O)N1, C9H15NO2**

Frequencies (harmonic, cm-1): 51, 62, 77, 83, 122, 131, 203, 262, 274, 306, 355, 365, 412, 465, 516, 542, 572, 611, 673, 698, 838, 868, 877, 911, 939, 943, 948, 981, 1005, 1020, 1022, 1072, 1074, 1078, 1120, 1152, 1168, 1196, 1204, 1247, 1288, 1293, 1311, 1325, 1343, 1353, 1372, 1385, 1398, 1415, 1424, 1466, 1481, 1481, 1488, 1492, 1503, 1512, 1696, 1789, 2936, 2985, 3027, 3038, 3053, 3067, 3088, 3095, 3108, 3143, 3143, 3158, 3182, 3237, 3510
Zero-point energy: 147.3 kcal/mol
Entropy at 298.15 K (vibrations below 60 cm^-1 counted as 60): 462.8 J/(mol K)
Rotational constants (GHz): 1.440, 0.586, 0.447

**C=C[C@@H]1CCC[C@H](OC)N1, C8H15NO**

Frequencies (harmonic, cm-1): 81, 107, 135, 142, 161, 220, 261, 308, 372, 394, 438, 485, 520, 544, 573, 666, 805, 867, 896, 917, 938, 948, 962, 998, 1020, 1045, 1058, 1077, 1133, 1143, 1156, 1184, 1187, 1205, 1220, 1248, 1293, 1311, 1324, 1338, 1345, 1373, 1379, 1404, 1409, 1450, 1467, 1477, 1489, 1493, 1496, 1504, 1524, 1692, 2958, 2991, 3012, 3020, 3024, 3036, 3074, 3085, 3092, 3097, 3145, 3146, 3158, 3247, 3460
Zero-point energy: 141.1 kcal/mol
Entropy at 298.15 K (vibrations below 60 cm^-1 counted as 60): 412.8 J/(mol K)
Rotational constants (GHz): 1.715, 1.069, 0.701

**C=C[C@@H]1CCC[C@@H](c2ccccc2)N1, C13H17N**

Frequencies (harmonic, cm-1): 33, 61, 96, 135, 149, 187, 276, 283, 301, 315, 409, 412, 432, 491, 533, 539, 575, 627, 633, 712, 731, 766, 783, 803, 845, 863, 882, 897, 931, 933, 941, 977, 991, 1006, 1016, 1021, 1026, 1045, 1050, 1081, 1090, 1103, 1124, 1158, 1172, 1194, 1210, 1230, 1237, 1295, 1298, 1314, 1329, 1346, 1354, 1366, 1376, 1391, 1394, 1402, 1450, 1478, 1484, 1489, 1494, 1500, 1531, 1633, 1653, 1689, 2968, 3012, 3027, 3033, 3041, 3080, 3086, 3092, 3132, 3145, 3168, 3179, 3189, 3198, 3206, 3233, 3520
Zero-point energy: 171.4 kcal/mol
Entropy at 298.15 K (vibrations below 60 cm^-1 counted as 60): 455.8 J/(mol K)
Rotational constants (GHz): 1.437, 0.406, 0.374

**CC(=O)[C@@H]1CCC[C@@H](C#N)N1, C8H12N2O**

Frequencies (harmonic, cm-1): 56, 81, 109, 131, 162, 196, 259, 289, 320, 360, 412, 449, 515, 576, 597, 614, 685, 730, 795, 856, 881, 897, 922, 975, 987, 1017, 1035, 1081, 1086, 1140, 1147, 1189, 1206, 1253, 1280, 1310, 1335, 1350, 1369, 1380, 1388, 1394, 1406, 1471, 1479, 1485, 1491, 1500, 1504, 1776, 2290, 3023, 3034, 3037, 3041, 3045, 3081, 3082, 3093, 3099, 3115, 3166, 3529
Zero-point energy: 122.3 kcal/mol
Entropy at 298.15 K (vibrations below 60 cm^-1 counted as 60): 427.3 J/(mol K)
Rotational constants (GHz): 1.846, 0.751, 0.692

**CC(=O)[C@@H]1CCC[C@@H](C(C)(C)C)N1, C11H21NO**

Frequencies (harmonic, cm-1): 49, 53, 81, 121, 170, 184, 218, 236, 254, 266, 280, 291, 331, 337, 361, 399, 408, 446, 457, 484, 517, 546, 571, 684, 749, 786, 817, 847, 882, 905, 948, 952, 956, 960, 970, 977, 993, 1037, 1044, 1069, 1084, 1107, 1128, 1164, 1191, 1208, 1236, 1249, 1265, 1291, 1297, 1322, 1350, 1364, 1374, 1381, 1391, 1396, 1400, 1401, 1408, 1430, 1470, 1483, 1486, 1487, 1494, 1495, 1496, 1504, 1508, 1512, 1526, 1540, 1765, 2946, 2992, 3012, 3024, 3028, 3032, 3042, 3044, 3051, 3079, 3097, 3098, 3100, 3101, 3104, 3105, 3114, 3116, 3123, 3160, 3535
Zero-point energy: 194.1 kcal/mol
Entropy at 298.15 K (vibrations below 60 cm^-1 counted as 60): 486.2 J/(mol K)
Rotational constants (GHz): 1.326, 0.549, 0.469